Calculated isomers (gas phase, 298.15 K)

**C8H15NO3 (±0.9 kJ/mol)**

| isomer | ΔH relative to the lowest isomer listed (kJ/mol) |
| --- | --- |
| CC(C)(C)[C@@H]1CO[C@@H]([N+](=O)[O-])C1 | 0 |
| CC(C)(C)[C@@H]1CO[C@H]([N+](=O)[O-])C1 | 2 |

**C6H5N3O3S2 (±1 kJ/mol)**

| isomer | ΔH relative to the lowest isomer listed (kJ/mol) |
| --- | --- |
| CS(=O)(=O)c1c(C#N)nsc1/C=N\O | 0 |
| CS(=O)(=O)c1c(C#N)nsc1/C=N/O | 3 |

**C16H12F3N3O (±1.4 kJ/mol)**

| isomer | ΔH relative to the lowest isomer listed (kJ/mol) |
| --- | --- |
| N#CN(O/C=C\c1ccccc1)c1cc(N)cc(C(F)(F)F)c1 | 0 |
| N#CN(O/C=C/c1ccccc1)c1cc(N)cc(C(F)(F)F)c1 | 1 |

**C11H8N2O3 (±1.1 kJ/mol)**

| isomer | ΔH relative to the lowest isomer listed (kJ/mol) |
| --- | --- |
| N#Cc1ccc([C@@H](C=O)/C=C/[N+](=O)[O-])cc1 | 0 |
| N#Cc1ccc([C@@H](C=O)/C=C\[N+](=O)[O-])cc1 | 0 |

**C5H6F2O3 (±0.8 kJ/mol)**

| isomer | ΔH relative to the lowest isomer listed (kJ/mol) |
| --- | --- |
| O=C(O)[C@@H](O)/C=C/C(F)F | 0 |
| O=C(O)[C@@H](O)/C=C\C(F)F | 11 |

**C6H8BrFO (±1.7 kJ/mol)**

| isomer | ΔH relative to the lowest isomer listed (kJ/mol) |
| --- | --- |
| O=C1CC[C@@H](F)C[C@@H]1Br | 0 |
| O=C1CC[C@@H](Br)C[C@@H]1F | 7 |
| O=C1[C@@H](CF)CC[C@@H]1Br | 22 |
| C=C[C@@H](Br)O/C=C/CF | 182 |
| C=C[C@@H](CF)O/C=C\Br | 195 |

**C7H7NO2 (±1.9 kJ/mol)**

| isomer | ΔH relative to the lowest isomer listed (kJ/mol) |
| --- | --- |
| Cc1cncc(C(=O)O)c1 | 0 |
| Cc1ccncc1C(=O)O | 2 |
| CC(=O)c1cnccc1O | 31 |
| CC(=O)c1ccncc1O | 49 |
| CC(=O)c1cncc(O)c1 | 71 |
| O=Cc1cnccc1CO | 107 |
| O=Cc1ccncc1CO | 114 |
| O=Cc1cncc(CO)c1 | 116 |
| COc1ccncc1C=O | 137 |
| COc1cncc(C=O)c1 | 139 |
| COc1cnccc1C=O | 150 |
| C=Cc1cc([C@@H]2CO2)no1 | 363 |

**C16H22F2N2O (±1.3 kJ/mol)**

| isomer | ΔH relative to the lowest isomer listed (kJ/mol) |
| --- | --- |
| CN[C@@H]1CCc2cc(NC[C@H]3COC[C@@H]3C(F)F)ccc21 | 0 |
| CN[C@@H]1CCc2cc(NC[C@@H]3COC[C@H]3C(F)F)ccc21 | 3 |
| CN[C@@H]1CCc2cc(NC[C@@H]3COC[C@@H]3C(F)F)ccc21 | 7 |
| CN[C@@H]1CCc2cc(NC[C@H]3COC[C@H]3C(F)F)ccc21 | 9 |